## Calculated bond strengths (gas phase, 298.15 K, machine-learned potential, ±0.019 eV)

### C=Cc1cccc(-c2ccc(C(F)(F)F)cc2)c1

{"bond": "C-F", "radicals_formed": "C=Cc1cccc(-c2ccc([C](F)F)cc2)c1 + [F] (fluorine atom)", "bond_dissociation_enthalpy_ev": 5.143}
{"bond": "C-C", "radicals_formed": "C=Cc1c[c]ccc1 + FC(F)(F)c1cc[c]cc1", "bond_dissociation_enthalpy_ev": 5.138}
{"bond": "C-C", "radicals_formed": "[CH]=C (vinyl radical) + FC(F)(F)c1ccc(-c2c[c]ccc2)cc1", "bond_dissociation_enthalpy_ev": 5.032}
{"bond": "C-H", "radicals_formed": "C=Cc1cccc(-c2c[c]c(C(F)(F)F)cc2)c1 + [H] (hydrogen atom)", "bond_dissociation_enthalpy_ev": 4.944}
{"bond": "C-H", "radicals_formed": "C=Cc1cccc(-c2[c]cc(C(F)(F)F)cc2)c1 + [H] (hydrogen atom)", "bond_dissociation_enthalpy_ev": 4.905}
{"bond": "C-H", "radicals_formed": "C=Cc1cc[c]c(-c2ccc(C(F)(F)F)cc2)c1 + [H] (hydrogen atom)", "bond_dissociation_enthalpy_ev": 4.899}
{"bond": "C-H", "radicals_formed": "C=Cc1c[c]cc(-c2ccc(C(F)(F)F)cc2)c1 + [H] (hydrogen atom)", "bond_dissociation_enthalpy_ev": 4.890}
{"bond": "C-H", "radicals_formed": "C=Cc1[c]ccc(-c2ccc(C(F)(F)F)cc2)c1 + [H] (hydrogen atom)", "bond_dissociation_enthalpy_ev": 4.881}
{"bond": "C-H", "radicals_formed": "C=Cc1[c]c(-c2ccc(C(F)(F)F)cc2)ccc1 + [H] (hydrogen atom)", "bond_dissociation_enthalpy_ev": 4.861}
{"bond": "C-H", "radicals_formed": "[CH]=Cc1cccc(-c2ccc(C(F)(F)F)cc2)c1 + [H] (hydrogen atom)", "bond_dissociation_enthalpy_ev": 4.812}
{"bond": "C-C", "radicals_formed": "C=Cc1cccc(-c2cc[c]cc2)c1 + F[C](F)F", "bond_dissociation_enthalpy_ev": 4.810}
{"bond": "C-H", "radicals_formed": "C=[C]c1cccc(-c2ccc(C(F)(F)F)cc2)c1 + [H] (hydrogen atom)", "bond_dissociation_enthalpy_ev": 4.483}

### C=CN(C)CCN

{"bond": "C-H", "radicals_formed": "[CH]=CN(C)CCN + [H] (hydrogen atom)", "bond_dissociation_enthalpy_ev": 4.899}
{"bond": "C-H", "radicals_formed": "C=[C]N(C)CCN + [H] (hydrogen atom)", "bond_dissociation_enthalpy_ev": 4.632}
{"bond": "N-H", "radicals_formed": "C=CN(C)CC[NH] + [H] (hydrogen atom)", "bond_dissociation_enthalpy_ev": 4.356}
{"bond": "C-N", "radicals_formed": "[CH]=C (vinyl radical) + C[N]CCN", "bond_dissociation_enthalpy_ev": 4.111}
{"bond": "C-H", "radicals_formed": "C=CN(C)[CH]CN + [H] (hydrogen atom)", "bond_dissociation_enthalpy_ev": 3.987}
{"bond": "C-H", "radicals_formed": "C=CN(C)C[CH]N + [H] (hydrogen atom)", "bond_dissociation_enthalpy_ev": 3.923}
{"bond": "C-H", "radicals_formed": "[CH2]N(C=C)CCN + [H] (hydrogen atom)", "bond_dissociation_enthalpy_ev": 3.919}
{"bond": "C-N", "radicals_formed": "[CH2]CN(C)C=C + [NH2] (amino radical)", "bond_dissociation_enthalpy_ev": 3.746}
{"bond": "C-C", "radicals_formed": "[CH2]N(C)C=C + [CH2]N", "bond_dissociation_enthalpy_ev": 3.178}
{"bond": "C-N", "radicals_formed": "C=C[N]C + [CH2]CN", "bond_dissociation_enthalpy_ev": 3.069}
{"bond": "C-N", "radicals_formed": "C=C[N]CCN + [CH3] (methyl radical)", "bond_dissociation_enthalpy_ev": 2.971}

### CCCP(C)(C)=O

{"bond": "C-H", "radicals_formed": "[CH2]P(C)(=O)CCC + [H] (hydrogen atom)", "bond_dissociation_enthalpy_ev": 4.460}
{"bond": "C-H", "radicals_formed": "[CH2]CCP(C)(C)=O + [H] (hydrogen atom)", "bond_dissociation_enthalpy_ev": 4.404}
{"bond": "C-H", "radicals_formed": "CC[CH]P(C)(C)=O + [H] (hydrogen atom)", "bond_dissociation_enthalpy_ev": 4.277}
{"bond": "C-H", "radicals_formed": "C[CH]CP(C)(C)=O + [H] (hydrogen atom)", "bond_dissociation_enthalpy_ev": 4.208}
{"bond": "C-C", "radicals_formed": "[CH2]C (ethyl radical) + [CH2]P(C)(C)=O", "bond_dissociation_enthalpy_ev": 3.853}
{"bond": "C-C", "radicals_formed": "[CH3] (methyl radical) + [CH2]CP(C)(C)=O", "bond_dissociation_enthalpy_ev": 3.844}
{"bond": "C-P", "radicals_formed": "CCC[P](C)=O + [CH3] (methyl radical)", "bond_dissociation_enthalpy_ev": 3.741}
{"bond": "C-P", "radicals_formed": "[CH2]CC + C[P](C)=O", "bond_dissociation_enthalpy_ev": 3.679}

### CCCC(=S)OCP(C)C

{"bond": "C-H", "radicals_formed": "[CH2]CCC(=S)OCP(C)C + [H] (hydrogen atom)", "bond_dissociation_enthalpy_ev": 4.406}
{"bond": "C-H", "radicals_formed": "C[CH]CC(=S)OCP(C)C + [H] (hydrogen atom)", "bond_dissociation_enthalpy_ev": 4.284}
{"bond": "C-H", "radicals_formed": "[CH2]P(C)COC(=S)CCC + [H] (hydrogen atom)", "bond_dissociation_enthalpy_ev": 4.265}
{"bond": "C-H", "radicals_formed": "CCCC(=S)O[CH]P(C)C + [H] (hydrogen atom)", "bond_dissociation_enthalpy_ev": 4.109}
{"bond": "C-C", "radicals_formed": "[CH3] (methyl radical) + [CH2]CC(=S)OCP(C)C", "bond_dissociation_enthalpy_ev": 3.928}
{"bond": "C-C", "radicals_formed": "[CH2]CC + CP(C)CO[C]=S", "bond_dissociation_enthalpy_ev": 3.867}
{"bond": "C-H", "radicals_formed": "CC[CH]C(=S)OCP(C)C + [H] (hydrogen atom)", "bond_dissociation_enthalpy_ev": 3.846}
{"bond": "C-O", "radicals_formed": "CCC[C]=S + CP(C)C[O]", "bond_dissociation_enthalpy_ev": 3.819}
{"bond": "C-C", "radicals_formed": "[CH2]C (ethyl radical) + [CH2]C(=S)OCP(C)C", "bond_dissociation_enthalpy_ev": 3.423}
{"bond": "C-P", "radicals_formed": "CCCC(=S)OC[P]C + [CH3] (methyl radical)", "bond_dissociation_enthalpy_ev": 3.246}
{"bond": "C-P", "radicals_formed": "[CH2]OC(=S)CCC + C[P]C", "bond_dissociation_enthalpy_ev": 3.097}
{"bond": "C-O", "radicals_formed": "CCCC([O])=S + [CH2]P(C)C", "bond_dissociation_enthalpy_ev": 2.503}

### N#CC=C=C[SiH3]

{"bond": "C-C", "radicals_formed": "[C]#N + [CH]=C=C[SiH3]", "bond_dissociation_enthalpy_ev": 4.767}
{"bond": "Si-H", "radicals_formed": "N#CC=C=C[SiH2] + [H] (hydrogen atom)", "bond_dissociation_enthalpy_ev": 3.938}
{"bond": "C-H", "radicals_formed": "N#C[C]=C=C[SiH3] + [H] (hydrogen atom)", "bond_dissociation_enthalpy_ev": 3.827}
{"bond": "C-H", "radicals_formed": "N#CC=C=[C][SiH3] + [H] (hydrogen atom)", "bond_dissociation_enthalpy_ev": 3.555}
{"bond": "C-Si", "radicals_formed": "[CH]=C=CC#N + [SiH3]", "bond_dissociation_enthalpy_ev": 3.331}